**Bonds broken and formed, calculated (gas phase, 298.15 K, bond dissociation enthalpies in kcal/mol, machine-learned potential, ±0.5 kcal/mol)**

Nc1nc(-c2ccccc2)cs1 + S -> Nc1nc(S)cs1 + c1ccccc1; broken C-C in Nc1nc(-c2ccccc2)cs1 121.2, S-H in S 90.9; formed C-S in Nc1nc(S)cs1 89.4, C-H in c1ccccc1 112.6; ΔH 212.1 - 202.0 = 10.1 kcal/mol

Nc1nc(CO)cs1 + N -> Nc1csc(N)n1 + CO; broken C-C in Nc1nc(CO)cs1 103.1, N-H in N 107.2; formed C-N in Nc1csc(N)n1 106.8, C-H in CO 96.0; ΔH 210.3 - 202.8 = 7.5 kcal/mol